# Interaction energies (calculated, gas phase, molecules kept rigid in the shapes that they have in contact, zero with the same shapes far apart, machine-learned potential, ±0.1 kcal/mol)

## formamide, NC=O and methylphosphine, CP, H···P

distance (Å): interaction energy (kcal/mol)
2.24: -2.9
2.44: -5.1
2.64: -5.6
2.84: -5.3
3.04: -4.7
3.34: -3.6
3.64: -2.7
4.14: -1.6
4.64: -1.0
5.64: -0.4
6.64: -0.2
8.64: 0.0

## F/C=C/OCBr and benzonitrile, N#Cc1ccccc1, Br···H

2.66: -3.5
2.86: -5.7
3.06: -6.3
3.26: -6.0
3.46: -5.4
3.76: -4.3
4.06: -3.4
4.56: -2.3
5.06: -1.6
6.06: -0.8
7.06: -0.5
9.06: -0.2

## CCC=C=CCl and ethane, CC, Cl···C

3.30: -1.5
3.50: -2.2
3.70: -2.4
3.90: -2.3
4.10: -2.1
4.40: -1.8
4.70: -1.5
5.20: -1.2
5.70: -0.9
6.70: -0.5
7.70: -0.2
9.70: -0.1

## bromide, [Br-] and benzonitrile, N#Cc1ccccc1, Br···C

3.15: -11.4
3.35: -13.9
3.55: -14.5
3.75: -14.1
3.95: -13.3
4.25: -11.8
4.55: -10.2
5.05: -8.1
5.55: -6.6
6.55: -4.4
7.55: -3.2
9.55: -2.0